Heats of reaction, calculated (isolated molecules, 298.15 K, ±3 kJ/mol)

reaction	type	heat of reaction (kJ/mol)	ΔG (kJ/mol)
CC(=O)PCc1ccco1 + chlorine, ClCl → O=C(CCl)PCc1ccco1 + hydrogen chloride, Cl	chlorination of a saturated carbon	-104.9	-100.9